# Geometry and vibrations (computed, isolated molecules, Å, at the energy minimum)

## C[C@H]1CCC[C@@H](NO)N1/C=N/O, C7H15N3O2

Vibrational wavenumbers, cm⁻¹: 68, 89, 125, 155, 178, 187, 229, 248, 276, 294, 321, 335, 342, 346, 408, 450, 468, 546, 579, 600, 708, 765, 840, 874, 898, 909, 959, 965, 970, 993, 1014, 1016, 1053, 1072, 1106, 1142, 1175, 1201, 1223, 1259, 1287, 1307, 1331, 1338, 1360, 1374, 1381, 1391, 1396, 1400, 1411, 1441, 1472, 1481, 1487, 1500, 1503, 1507, 1521, 1695, 3020, 3034, 3042, 3043, 3052, 3075, 3085, 3087, 3102, 3116, 3138, 3157, 3477, 3822, 3860
Zero-point energy: 147.4 kcal/mol
Entropy at 298.15 K (vibrations below 60 cm^-1 counted as 60): 453.1 J/(mol K)
Rotational constants (GHz): 1.297, 0.726, 0.593

27
C[C@H]1CCC[C@@H](NO)N1/C=N/O C7H15N3O2
C -0.501 1.679 -0.947
C -0.089 1.136 0.420
C -1.275 0.920 1.355
C -2.072 -0.327 0.998
C -1.153 -1.542 1.029
C 0.040 -1.364 0.100
N -0.451 -1.476 -1.281
O 0.694 -1.591 -2.137
N 0.695 -0.100 0.332
C 2.014 -0.002 -0.022
N 2.595 1.126 -0.194
O 3.976 0.884 -0.446
H 0.379 1.790 -1.580
H -1.211 1.018 -1.439
H -0.955 2.663 -0.829
H 0.585 1.863 0.874
H -0.902 0.820 2.377
H -1.910 1.806 1.324
H -2.515 -0.224 0.006
H -2.892 -0.464 1.704
H -1.691 -2.451 0.752
H -0.770 -1.687 2.040
H 0.788 -2.140 0.289
H -0.897 -2.384 -1.372
H 0.649 -0.792 -2.668
H 2.556 -0.937 -0.125
H 4.312 1.774 -0.563

## C[C@H]1CCC[C@@H](NO)N1/C=N\O, C7H15N3O2

Vibrational wavenumbers, cm⁻¹: 64, 83, 93, 135, 168, 211, 238, 269, 278, 304, 331, 345, 368, 392, 416, 461, 504, 571, 588, 615, 733, 825, 852, 861, 890, 909, 919, 931, 952, 986, 1004, 1041, 1054, 1082, 1120, 1156, 1170, 1192, 1226, 1242, 1299, 1317, 1341, 1355, 1360, 1372, 1376, 1395, 1400, 1407, 1414, 1418, 1450, 1483, 1489, 1499, 1504, 1515, 1520, 1716, 3029, 3036, 3044, 3046, 3050, 3085, 3096, 3103, 3110, 3112, 3141, 3169, 3475, 3839, 3856
Zero-point energy: 147.8 kcal/mol
Entropy at 298.15 K (vibrations below 60 cm^-1 counted as 60): 452.6 J/(mol K)
Rotational constants (GHz): 1.167, 0.862, 0.626

27
C[C@H]1CCC[C@@H](NO)N1/C=N\O C7H15N3O2
C 1.520 -1.259 1.057
C 1.446 -0.390 -0.196
C 1.059 -1.188 -1.437
C -0.428 -1.510 -1.460
C -1.212 -0.211 -1.411
C -0.882 0.614 -0.178
N -1.425 -0.036 1.029
O -2.858 0.116 0.957
N 0.554 0.769 -0.019
C 1.134 1.869 0.558
N 0.687 2.862 1.240
O -0.700 2.759 1.528
H 0.557 -1.714 1.274
H 2.265 -2.043 0.923
H 1.809 -0.655 1.917
H 2.439 0.032 -0.368
H 1.662 -2.096 -1.467
H 1.306 -0.601 -2.325
H -0.695 -2.137 -0.608
H -0.677 -2.068 -2.363
H -2.287 -0.387 -1.412
H -0.978 0.393 -2.291
H -1.312 1.607 -0.284
H -1.177 0.586 1.794
H -3.170 -0.783 1.080
H 2.206 1.928 0.408
H -0.844 3.546 2.056

## CCN(c1ncon1)[C@H](Br)CCO, C7H12BrN3O2

Vibrational wavenumbers, cm⁻¹: 25, 54, 84, 92, 104, 123, 168, 192, 208, 235, 263, 295, 307, 411, 463, 494, 519, 523, 604, 655, 704, 760, 786, 856, 893, 914, 922, 923, 970, 993, 1046, 1075, 1093, 1113, 1128, 1166, 1180, 1210, 1225, 1262, 1290, 1321, 1361, 1366, 1392, 1404, 1413, 1423, 1428, 1447, 1477, 1495, 1505, 1510, 1515, 1573, 1637, 3032, 3047, 3053, 3059, 3105, 3118, 3118, 3126, 3140, 3177, 3274, 3764
Zero-point energy: 126.7 kcal/mol
Entropy at 298.15 K (vibrations below 60 cm^-1 counted as 60): 491.3 J/(mol K)
Rotational constants (GHz): 0.701, 0.420, 0.376

25
CCN(c1ncon1)[C@H](Br)CCO C7H12BrN3O2
C -1.361 -0.344 2.086
C -1.435 0.710 0.995
N -0.299 0.646 0.078
C 0.896 1.144 0.494
N 2.056 0.951 -0.234
C 2.933 1.510 0.531
O 2.455 2.014 1.655
N 1.062 1.772 1.635
C -0.489 0.391 -1.309
Br -1.754 1.696 -2.125
C -0.950 -1.018 -1.610
C 0.120 -2.013 -1.167
O 1.370 -1.774 -1.789
H -1.393 -1.346 1.663
H -0.446 -0.235 2.665
H -2.205 -0.230 2.764
H -2.332 0.586 0.392
H -1.474 1.710 1.431
H 3.992 1.601 0.358
H 0.436 0.603 -1.829
H -1.116 -1.109 -2.682
H -1.893 -1.231 -1.101
H 0.221 -1.997 -0.079
H -0.182 -3.017 -1.459
H 1.789 -1.019 -1.363

## CCC[C@H](C)C(C)C, C8H18

Vibrational wavenumbers, cm⁻¹: 49, 88, 115, 163, 206, 240, 245, 259, 287, 299, 323, 396, 403, 517, 547, 729, 764, 872, 890, 920, 931, 965, 977, 1010, 1025, 1063, 1079, 1108, 1162, 1187, 1200, 1225, 1270, 1302, 1327, 1351, 1358, 1378, 1387, 1406, 1411, 1415, 1418, 1424, 1487, 1493, 1499, 1500, 1507, 1509, 1514, 1516, 1519, 1521, 2993, 3011, 3024, 3029, 3030, 3033, 3033, 3038, 3046, 3071, 3101, 3104, 3104, 3107, 3108, 3113, 3113, 3121
Zero-point energy: 154.3 kcal/mol
Entropy at 298.15 K (vibrations below 60 cm^-1 counted as 60): 417.7 J/(mol K)
Rotational constants (GHz): 2.996, 1.081, 0.961

26
CCC[C@H](C)C(C)C C8H18
C 1.295 0.967 2.988
C 0.267 0.665 1.907
C 0.790 -0.338 0.887
C -0.239 -0.830 -0.132
C 0.401 -1.888 -1.027
C -0.902 0.313 -0.921
C 0.091 1.155 -1.716
C -2.007 -0.202 -1.837
H 0.916 1.687 3.713
H 2.206 1.379 2.552
H 1.569 0.060 3.527
H -0.015 1.594 1.408
H -0.644 0.270 2.364
H 1.650 0.092 0.363
H 1.176 -1.210 1.424
H -1.043 -1.317 0.433
H -0.313 -2.330 -1.720
H 0.811 -2.694 -0.418
H 1.223 -1.469 -1.608
H -1.377 0.968 -0.185
H 0.850 1.606 -1.077
H 0.599 0.556 -2.472
H -0.429 1.962 -2.232
H -2.572 0.627 -2.262
H -1.599 -0.779 -2.667
H -2.705 -0.842 -1.294

## CSn1ccc(=O)cc1, C6H7NOS

Vibrational wavenumbers, cm⁻¹: 61, 80, 152, 172, 289, 292, 390, 418, 457, 464, 642, 658, 716, 720, 802, 818, 859, 972, 977, 979, 982, 1018, 1085, 1104, 1202, 1264, 1353, 1353, 1429, 1464, 1470, 1487, 1593, 1656, 1709, 3046, 3142, 3152, 3208, 3209, 3224, 3226
Zero-point energy: 76.2 kcal/mol
Entropy at 298.15 K (vibrations below 60 cm^-1 counted as 60): 387.1 J/(mol K)
Rotational constants (GHz): 3.986, 0.794, 0.734

16
CSn1ccc(=O)cc1 C6H7NOS
C -2.601 -0.487 -0.888
S -1.760 1.102 -0.831
N -0.255 0.643 -0.198
C -0.053 0.602 1.165
C 1.118 0.199 1.702
C 2.240 -0.220 0.867
O 3.315 -0.593 1.326
C 1.965 -0.149 -0.565
C 0.770 0.263 -1.038
H -2.697 -0.909 0.109
H -3.593 -0.280 -1.288
H -2.083 -1.176 -1.549
H -0.898 0.922 1.756
H 1.243 0.186 2.774
H 2.748 -0.432 -1.253
H 0.539 0.329 -2.090

## CS(=O)(=O)[C@H](O)/C=C/C(=O)CCl, C6H9ClO4S

Vibrational wavenumbers, cm⁻¹: 18, 44, 60, 71, 106, 139, 177, 198, 222, 233, 259, 308, 320, 394, 440, 459, 468, 525, 551, 638, 652, 705, 787, 824, 896, 911, 950, 962, 973, 990, 1021, 1122, 1147, 1188, 1212, 1243, 1271, 1287, 1315, 1350, 1354, 1375, 1426, 1456, 1462, 1470, 1689, 1757, 3004, 3065, 3087, 3171, 3178, 3184, 3184, 3210, 3776
Zero-point energy: 96.2 kcal/mol
Entropy at 298.15 K (vibrations below 60 cm^-1 counted as 60): 492.2 J/(mol K)
Rotational constants (GHz): 1.363, 0.322, 0.304

21
CS(=O)(=O)[C@H](O)/C=C/C(=O)CCl C6H9ClO4S
C -1.551 -0.743 1.827
S 0.069 -1.291 2.256
O 0.208 -2.677 1.925
O 0.367 -0.819 3.581
C 1.175 -0.340 1.174
O 1.154 0.998 1.563
C 0.799 -0.503 -0.254
C 0.445 0.516 -1.038
C 0.093 0.268 -2.459
O 0.127 -0.832 -2.966
C -0.289 1.473 -3.295
Cl -1.608 2.384 -2.518
H -1.806 -1.114 0.840
H -2.210 -1.163 2.583
H -1.570 0.343 1.865
H 2.138 -0.828 1.370
H 1.294 1.019 2.517
H 0.814 -1.511 -0.650
H 0.420 1.529 -0.661
H 0.558 2.150 -3.392
H -0.626 1.142 -4.270